**Enthalpies of isomers, calculated (isolated molecules, 298.15 K)**

**C13H15N2O3PS2 (±0.9 kcal/mol)**

isomer: ΔH relative to the lowest isomer listed (kcal/mol)
- CC(=O)c1ccc(NS(=O)(=O)c2cc(P(C)C)ns2)cc1: 0.0
- CP(C)[C@@H]1C[C@@](O)(S(=O)(=O)c2cscn2)c2ccncc21: 5.2

**C5H10N2O2 (±0.19 kcal/mol)**

- C/N=C(/CC(N)=O)OC: 2.7
- C/N=C(\CC(N)=O)OC: 0.0

**C16H23N5OS (±0.3 kcal/mol)**

- COC[C@@]1(N(C)c2nncc3cnccc23)NC[C@@H](C(C)C)S1: 2.1
- COC[C@@]1(N(C)c2nncc3cnccc23)NC[C@H](C(C)C)S1: 0.0